**Vibrations of Oc1ccnc(N[C@@H]2CC[C@@H]3CCOC[C@@H]3C2)c1, C14H20N2O2 (computed, gas phase, harmonic)**

Frequencies (harmonic, cm-1): 28, 42, 46, 98, 134, 163, 210, 226, 228, 242, 296, 325, 343, 372, 384, 408, 423, 439, 459, 470, 490, 529, 555, 572, 593, 634, 663, 698, 752, 770, 781, 790, 832, 844, 868, 890, 905, 934, 958, 973, 979, 985, 1011, 1023, 1034, 1052, 1077, 1087, 1104, 1113, 1137, 1151, 1167, 1188, 1194, 1199, 1223, 1246, 1250, 1266, 1277, 1295, 1305, 1308, 1328, 1337, 1347, 1350, 1368, 1372, 1374, 1385, 1391, 1398, 1400, 1415, 1429, 1470, 1480, 1494, 1495, 1498, 1508, 1511, 1514, 1552, 1632, 1671, 2970, 2976, 2994, 3005, 3019, 3026, 3030, 3036, 3040, 3076, 3083, 3086, 3092, 3097, 3107, 3169, 3197, 3225, 3631, 3839
Zero-point energy: 207.9 kcal/mol
Entropy at 298.15 K (vibrations below 60 cm^-1 counted as 60): 517.2 J/(mol K)
Rotational constants (GHz): 1.201, 0.172, 0.166